## Vibrations (calculated, isolated molecules, harmonic)

### COC(=O)N1CNC[C@@H](O)[C@@H]1OC(F)(F)F, C7H11F3N2O4

Harmonic vibrations (cm^-1): 22, 37, 59, 77, 98, 129, 148, 165, 178, 190, 225, 299, 332, 347, 356, 401, 456, 482, 495, 504, 538, 572, 631, 647, 659, 700, 752, 789, 822, 871, 893, 948, 974, 999, 1010, 1017, 1074, 1107, 1129, 1160, 1188, 1190, 1193, 1210, 1228, 1253, 1269, 1289, 1307, 1335, 1352, 1366, 1378, 1409, 1432, 1442, 1460, 1480, 1494, 1497, 1502, 1511, 1531, 1786, 2968, 2998, 3070, 3113, 3117, 3156, 3162, 3170, 3183, 3560, 3744
Zero-point energy: 129.6 kcal/mol
Entropy at 298.15 K (vibrations below 60 cm^-1 counted as 60): 518.0 J/(mol K)
Rotational constants (GHz): 0.582, 0.506, 0.339

### COC(=O)N1CNC[C@@H](O)[C@H]1OC(F)(F)F, C7H11F3N2O4

Harmonic vibrations (cm^-1): 35, 44, 61, 90, 117, 134, 140, 168, 183, 196, 213, 314, 318, 348, 354, 385, 394, 443, 447, 510, 522, 549, 600, 636, 671, 710, 740, 786, 794, 864, 887, 931, 967, 982, 1006, 1020, 1107, 1116, 1144, 1178, 1189, 1190, 1206, 1213, 1227, 1253, 1278, 1283, 1303, 1334, 1345, 1366, 1388, 1406, 1417, 1431, 1458, 1490, 1494, 1496, 1509, 1511, 1515, 1788, 3046, 3054, 3070, 3073, 3120, 3155, 3172, 3173, 3182, 3525, 3812
Zero-point energy: 129.5 kcal/mol
Entropy at 298.15 K (vibrations below 60 cm^-1 counted as 60): 517.2 J/(mol K)
Rotational constants (GHz): 0.594, 0.534, 0.364

### COC(=O)N1CNCC[C@@H]1CC[C@H](OC)c1nncn1C(N)=O, C13H22N6O4

Harmonic vibrations (cm^-1): 17, 37, 43, 55, 75, 77, 88, 97, 110, 132, 148, 151, 163, 169, 182, 196, 200, 238, 248, 264, 300, 316, 349, 365, 381, 412, 416, 434, 436, 497, 512, 518, 529, 551, 643, 660, 686, 700, 721, 733, 761, 773, 787, 800, 802, 830, 859, 882, 912, 962, 966, 985, 988, 1017, 1028, 1044, 1053, 1082, 1096, 1120, 1122, 1146, 1150, 1160, 1168, 1181, 1188, 1190, 1195, 1215, 1222, 1226, 1241, 1252, 1293, 1310, 1311, 1329, 1334, 1356, 1359, 1372, 1384, 1389, 1396, 1406, 1415, 1427, 1433, 1450, 1481, 1482, 1483, 1493, 1495, 1500, 1500, 1507, 1511, 1515, 1516, 1533, 1540, 1552, 1657, 1760, 1805, 2915, 2958, 3023, 3038, 3039, 3051, 3061, 3070, 3083, 3092, 3092, 3094, 3104, 3122, 3153, 3158, 3161, 3176, 3293, 3435, 3540, 3699
Zero-point energy: 237.2 kcal/mol
Entropy at 298.15 K (vibrations below 60 cm^-1 counted as 60): 658.2 J/(mol K)
Rotational constants (GHz): 0.351, 0.223, 0.178

### COC(=O)N1CO[C@@H](C(=O)O)[C@@]2(N)C[C@@H](Cl)CC[C@]12OC(F)(F)F, C12H16ClF3N2O6

Harmonic vibrations (cm^-1): 20, 29, 48, 58, 68, 83, 106, 129, 136, 142, 164, 173, 184, 217, 224, 231, 256, 276, 277, 301, 317, 339, 349, 365, 374, 389, 404, 429, 441, 457, 477, 496, 514, 540, 567, 598, 630, 643, 646, 683, 688, 729, 741, 776, 783, 786, 847, 860, 878, 908, 916, 937, 953, 981, 1004, 1024, 1032, 1068, 1084, 1090, 1108, 1129, 1136, 1159, 1176, 1185, 1190, 1201, 1210, 1219, 1227, 1241, 1255, 1265, 1277, 1292, 1313, 1316, 1318, 1341, 1348, 1382, 1390, 1398, 1403, 1410, 1417, 1441, 1482, 1485, 1486, 1496, 1506, 1512, 1537, 1656, 1795, 1827, 3055, 3064, 3066, 3070, 3106, 3107, 3118, 3128, 3150, 3156, 3181, 3183, 3229, 3498, 3586, 3762
Zero-point energy: 191.3 kcal/mol
Entropy at 298.15 K (vibrations below 60 cm^-1 counted as 60): 647.6 J/(mol K)
Rotational constants (GHz): 0.298, 0.193, 0.179

### COC(=O)N1CO[C@@H](C(=O)O)[C@@]2(N)C[C@H](Cl)CC[C@@]12OC(F)(F)F, C12H16ClF3N2O6

Harmonic vibrations (cm^-1): 29, 30, 46, 58, 66, 96, 100, 123, 132, 141, 148, 172, 176, 198, 212, 236, 265, 276, 282, 290, 326, 344, 356, 364, 375, 404, 418, 430, 466, 487, 503, 520, 548, 562, 568, 626, 638, 643, 651, 669, 685, 728, 736, 762, 783, 786, 821, 852, 873, 905, 913, 922, 956, 986, 999, 1032, 1049, 1057, 1076, 1089, 1117, 1141, 1145, 1146, 1183, 1189, 1194, 1210, 1221, 1232, 1238, 1244, 1262, 1264, 1283, 1301, 1314, 1316, 1336, 1361, 1372, 1378, 1389, 1397, 1403, 1412, 1416, 1447, 1475, 1482, 1486, 1492, 1496, 1511, 1525, 1666, 1799, 1840, 3032, 3034, 3044, 3068, 3071, 3096, 3101, 3103, 3121, 3158, 3183, 3183, 3226, 3514, 3599, 3714
Zero-point energy: 191.5 kcal/mol
Entropy at 298.15 K (vibrations below 60 cm^-1 counted as 60): 647.6 J/(mol K)
Rotational constants (GHz): 0.273, 0.191, 0.178

### COC(=O)N1CO[C@@H]2[C@H]1C[C@H]2S(N)(=O)=O, C7H12N2O5S

Harmonic vibrations (cm^-1): 38, 59, 66, 86, 116, 129, 154, 165, 192, 212, 226, 289, 298, 342, 362, 396, 420, 464, 514, 541, 567, 626, 698, 739, 753, 771, 790, 861, 901, 905, 959, 966, 1003, 1010, 1033, 1042, 1087, 1104, 1126, 1151, 1180, 1186, 1190, 1200, 1222, 1239, 1243, 1259, 1270, 1284, 1291, 1346, 1351, 1407, 1412, 1427, 1475, 1492, 1496, 1513, 1550, 1593, 1781, 3028, 3068, 3081, 3100, 3132, 3137, 3151, 3153, 3166, 3178, 3541, 3654
Zero-point energy: 132.9 kcal/mol
Entropy at 298.15 K (vibrations below 60 cm^-1 counted as 60): 510.6 J/(mol K)
Rotational constants (GHz): 1.227, 0.308, 0.267